Computed heats of reaction (gas phase, 298.15 K, ±0.7 kcal/mol)

{"reaction": "ClCNCSCOc1conn1 + Cl (hydrogen chloride) -> CNCSCOc1conn1 + ClCl (chlorine)", "type": "reverse of the chlorination of a saturated carbon", "reaction_enthalpy_kcal_per_mol": 31.0, "gibbs_energy_of_reaction_kcal_per_mol": 30.5}
{"reaction": "CNCSCOc1nnoc1[N+](=O)[O-] + O (water) -> CNCSCOc1conn1 + O[N+](=O)[O-] (nitric acid)", "type": "reverse of the nitration of the aromatic ring with nitric acid", "reaction_enthalpy_kcal_per_mol": 17.1, "gibbs_energy_of_reaction_kcal_per_mol": 15.0}
{"reaction": "CNC(Cl)SCOc1conn1 + Cl (hydrogen chloride) -> CNCSCOc1conn1 + ClCl (chlorine)", "type": "reverse of the chlorination of a saturated carbon", "reaction_enthalpy_kcal_per_mol": 31.4, "gibbs_energy_of_reaction_kcal_per_mol": 30.8}
{"reaction": "CNCSCOc1nnoc1Cl + Cl (hydrogen chloride) -> CNCSCOc1conn1 + ClCl (chlorine)", "type": "reverse of the chlorination of the aromatic ring", "reaction_enthalpy_kcal_per_mol": 23.2, "gibbs_energy_of_reaction_kcal_per_mol": 22.7}
{"reaction": "O=S(=O)(CC1(Cl)CC1)NCC(F)(F)F + Cl (hydrogen chloride) -> O=S(=O)(CC1CC1)NCC(F)(F)F + ClCl (chlorine)", "type": "reverse of the chlorination of a saturated carbon", "reaction_enthalpy_kcal_per_mol": 28.4, "gibbs_energy_of_reaction_kcal_per_mol": 27.2}
{"reaction": "CCCCS(=O)(=O)NCC(F)(F)F -> O=S(=O)(CC1CC1)NCC(F)(F)F + [H][H] (hydrogen)", "type": "reverse of the opening of the three-membered ring with hydrogen", "reaction_enthalpy_kcal_per_mol": 36.4, "gibbs_energy_of_reaction_kcal_per_mol": 28.8}
{"reaction": "O=S(=O)(CC1CC1)NC(Cl)C(F)(F)F + Cl (hydrogen chloride) -> O=S(=O)(CC1CC1)NCC(F)(F)F + ClCl (chlorine)", "type": "reverse of the chlorination of a saturated carbon", "reaction_enthalpy_kcal_per_mol": 27.3, "gibbs_energy_of_reaction_kcal_per_mol": 26.2}
{"reaction": "CC(C)CS(=O)(=O)NCC(F)(F)F -> O=S(=O)(CC1CC1)NCC(F)(F)F + [H][H] (hydrogen)", "type": "reverse of the opening of the three-membered ring with hydrogen", "reaction_enthalpy_kcal_per_mol": 37.4, "gibbs_energy_of_reaction_kcal_per_mol": 29.7}
{"reaction": "C=C(C)CC(Br)C1CC1C(F)(F)F -> C=C(C)C=CC1CC1C(F)(F)F + Br (hydrogen bromide)", "type": "reverse of the addition of hydrogen bromide to the C=C bond", "reaction_enthalpy_kcal_per_mol": 13.2, "gibbs_energy_of_reaction_kcal_per_mol": 2.4}
{"reaction": "CC(C=CC1CC1C(F)(F)F)CCl -> C=C(C)C=CC1CC1C(F)(F)F + Cl (hydrogen chloride)", "type": "reverse of the addition of hydrogen chloride to the C=C bond", "reaction_enthalpy_kcal_per_mol": 9.0, "gibbs_energy_of_reaction_kcal_per_mol": -1.5}
{"reaction": "CC1(C=CC2CC2C(F)(F)F)CC=CCC1 -> C=C(C)C=CC1CC1C(F)(F)F + C=CC=C (1,3-butadiene)", "type": "reverse of the Diels-Alder reaction with 1,3-butadiene", "reaction_enthalpy_kcal_per_mol": 33.9, "gibbs_energy_of_reaction_kcal_per_mol": 18.6}
{"reaction": "CC(C)(Br)C=CC1CC1C(F)(F)F -> C=C(C)C=CC1CC1C(F)(F)F + Br (hydrogen bromide)", "type": "reverse of the addition of hydrogen bromide to the C=C bond", "reaction_enthalpy_kcal_per_mol": 14.9, "gibbs_energy_of_reaction_kcal_per_mol": 3.6}
{"reaction": "CC(=O)NCNC(=O)C(N)Cc1ccc(Cl)cc1 + Cl (hydrogen chloride) -> CC(=O)NCNC(=O)C(N)Cc1ccccc1 + ClCl (chlorine)", "type": "reverse of the chlorination of the aromatic ring", "reaction_enthalpy_kcal_per_mol": 27.5, "gibbs_energy_of_reaction_kcal_per_mol": 26.8}
{"reaction": "CC(=O)NCNC(=O)C(N)Cc1ccc([N+](=O)[O-])cc1 + O (water) -> CC(=O)NCNC(=O)C(N)Cc1ccccc1 + O[N+](=O)[O-] (nitric acid)", "type": "reverse of the nitration of the aromatic ring with nitric acid", "reaction_enthalpy_kcal_per_mol": 30.8, "gibbs_energy_of_reaction_kcal_per_mol": 29.0}
{"reaction": "CC(=O)NCNC(=O)C(N)Cc1ccccc1Cl + Cl (hydrogen chloride) -> CC(=O)NCNC(=O)C(N)Cc1ccccc1 + ClCl (chlorine)", "type": "reverse of the chlorination of the aromatic ring", "reaction_enthalpy_kcal_per_mol": 30.0, "gibbs_energy_of_reaction_kcal_per_mol": 28.3}
{"reaction": "CC (ethane) + NC(Cc1ccccc1)C(=O)NCNC=O -> CC(=O)NCNC(=O)C(N)Cc1ccccc1 + C (methane)", "type": "reverse of the exchange of groups with methane", "reaction_enthalpy_kcal_per_mol": -9.1, "gibbs_energy_of_reaction_kcal_per_mol": -8.7}
{"reaction": "O=C(CC=NO)n1nnc(Cl)n1 + Cl (hydrogen chloride) -> O=C(CC=NO)n1ncnn1 + ClCl (chlorine)", "type": "reverse of the chlorination of the aromatic ring", "reaction_enthalpy_kcal_per_mol": 23.9, "gibbs_energy_of_reaction_kcal_per_mol": 23.3}
{"reaction": "ON=CCC(=NO)n1ncnn1 + O (water) -> O=C(CC=NO)n1ncnn1 + NO (hydroxylamine)", "type": "reverse of the oxime formation", "reaction_enthalpy_kcal_per_mol": 4.5, "gibbs_energy_of_reaction_kcal_per_mol": 2.6}
{"reaction": "O=C(CCNO)n1ncnn1 -> O=C(CC=NO)n1ncnn1 + [H][H] (hydrogen)", "type": "reverse of the hydrogenation of the C=N bond", "reaction_enthalpy_kcal_per_mol": 17.3, "gibbs_energy_of_reaction_kcal_per_mol": 7.6}
{"reaction": "O=C(C(Cl)C=NO)n1ncnn1 + Cl (hydrogen chloride) -> O=C(CC=NO)n1ncnn1 + ClCl (chlorine)", "type": "reverse of the chlorination of a saturated carbon", "reaction_enthalpy_kcal_per_mol": 22.4, "gibbs_energy_of_reaction_kcal_per_mol": 21.6}
{"reaction": "CC#CC(N)C(=O)O + CN (methylamine) -> CC#CC(N)C(=O)NC + O (water)", "type": "reverse of the hydrolysis of the C(=O)-N bond", "reaction_enthalpy_kcal_per_mol": -9.3, "gibbs_energy_of_reaction_kcal_per_mol": -9.0}
{"reaction": "C#CC(N)C(=O)NC + CC (ethane) -> CC#CC(N)C(=O)NC + C (methane)", "type": "reverse of the exchange of groups with methane", "reaction_enthalpy_kcal_per_mol": -7.4, "gibbs_energy_of_reaction_kcal_per_mol": -7.6}
{"reaction": "CC#CC(N)(Cl)C(=O)NC + Cl (hydrogen chloride) -> CC#CC(N)C(=O)NC + ClCl (chlorine)", "type": "reverse of the chlorination of a saturated carbon", "reaction_enthalpy_kcal_per_mol": 31.6, "gibbs_energy_of_reaction_kcal_per_mol": 30.9}
{"reaction": "CC#CC + CNC(=O)CN -> CC#CC(N)C(=O)NC + C (methane)", "type": "reverse of the exchange of groups with methane", "reaction_enthalpy_kcal_per_mol": -1.6, "gibbs_energy_of_reaction_kcal_per_mol": -0.3}
{"reaction": "O=[N+]([O-])c1ccc(C2=CCCC2C(F)(F)F)c(Cl)c1 + Cl (hydrogen chloride) -> O=[N+]([O-])c1ccc(C2=CCCC2C(F)(F)F)cc1 + ClCl (chlorine)", "type": "reverse of the chlorination of the aromatic ring", "reaction_enthalpy_kcal_per_mol": 27.3, "gibbs_energy_of_reaction_kcal_per_mol": 26.6}
{"reaction": "O=[N+]([O-])c1ccc(C2C(Br)CCC2C(F)(F)F)cc1 -> O=[N+]([O-])c1ccc(C2=CCCC2C(F)(F)F)cc1 + Br (hydrogen bromide)", "type": "reverse of the addition of hydrogen bromide to the C=C bond", "reaction_enthalpy_kcal_per_mol": 12.8, "gibbs_energy_of_reaction_kcal_per_mol": 1.6}
{"reaction": "O=[N+]([O-])c1ccc(C2(Br)CCCC2C(F)(F)F)cc1 -> O=[N+]([O-])c1ccc(C2=CCCC2C(F)(F)F)cc1 + Br (hydrogen bromide)", "type": "reverse of the addition of hydrogen bromide to the C=C bond", "reaction_enthalpy_kcal_per_mol": 8.4, "gibbs_energy_of_reaction_kcal_per_mol": -3.2}
{"reaction": "O=[N+]([O-])c1ccc(C2=CCCC2C(F)(F)F)cc1[N+](=O)[O-] + O (water) -> O=[N+]([O-])c1ccc(C2=CCCC2C(F)(F)F)cc1 + O[N+](=O)[O-] (nitric acid)", "type": "reverse of the nitration of the aromatic ring with nitric acid", "reaction_enthalpy_kcal_per_mol": 19.0, "gibbs_energy_of_reaction_kcal_per_mol": 17.2}
{"reaction": "O=C(O)N(B(O)O)C(Br)CBr -> C=CN(B(O)O)C(=O)O + BrBr (bromine)", "type": "reverse of the addition of bromine to the C=C bond", "reaction_enthalpy_kcal_per_mol": 25.4, "gibbs_energy_of_reaction_kcal_per_mol": 14.0}
{"reaction": "CCN(B(O)O)C(=O)O -> C=CN(B(O)O)C(=O)O + [H][H] (hydrogen)", "type": "reverse of the hydrogenation of the C=C bond", "reaction_enthalpy_kcal_per_mol": 32.5, "gibbs_energy_of_reaction_kcal_per_mol": 23.8}
{"reaction": "C=CNB(O)O + O=C(O)O -> C=CN(B(O)O)C(=O)O + O (water)", "type": "reverse of the hydrolysis of the C(=O)-N bond", "reaction_enthalpy_kcal_per_mol": -3.5, "gibbs_energy_of_reaction_kcal_per_mol": -1.7}
{"reaction": "O=C(O)N(CCO)B(O)O -> C=CN(B(O)O)C(=O)O + O (water)", "type": "reverse of the addition of water to the C=C bond", "reaction_enthalpy_kcal_per_mol": 11.0, "gibbs_energy_of_reaction_kcal_per_mol": -0.6}